## Bond dissociation enthalpy by substituent (computed, isolated molecules, 298.15 K, from a machine-learned potential, ±0.5 kcal/mol)

{"substituent": "cyanomethyl", "molecule": "COS(=O)(=O)OCCC#N", "product": "COS([O])(=O)=O + [CH2]CC#N", "bond_dissociation_enthalpy_kcal_per_mol": 89.7}
{"substituent": "propargyl", "molecule": "C#CCCOS(=O)(=O)OC", "product": "C#CC[CH2] + COS([O])(=O)=O", "bond_dissociation_enthalpy_kcal_per_mol": 90.4}
{"substituent": "trimethylsilyl", "molecule": "COS(=O)(=O)OC[Si](C)(C)C", "product": "COS([O])(=O)=O + [CH2][Si](C)(C)C", "bond_dissociation_enthalpy_kcal_per_mol": 84.9}
{"substituent": "4-nitrophenyl", "molecule": "COS(=O)(=O)OCc1ccc([N+](=O)[O-])cc1", "product": "COS([O])(=O)=O + [CH2]c1ccc([N+](=O)[O-])cc1", "bond_dissociation_enthalpy_kcal_per_mol": 75.3}
{"substituent": "trifluoromethoxy", "molecule": "COS(=O)(=O)OCOC(F)(F)F", "product": "COS([O])(=O)=O + [CH2]OC(F)(F)F", "bond_dissociation_enthalpy_kcal_per_mol": 88.7}
{"substituent": "cyclopropyl", "molecule": "COS(=O)(=O)OCC1CC1", "product": "COS([O])(=O)=O + [CH2]C1CC1", "bond_dissociation_enthalpy_kcal_per_mol": 87.6}
{"substituent": "isopropyl", "molecule": "COS(=O)(=O)OCC(C)C", "product": "COS([O])(=O)=O + [CH2]C(C)C", "bond_dissociation_enthalpy_kcal_per_mol": 91.0}
{"substituent": "4-pyridyl", "molecule": "COS(=O)(=O)OCc1ccncc1", "product": "COS([O])(=O)=O + [CH2]c1ccncc1", "bond_dissociation_enthalpy_kcal_per_mol": 76.8}